Calculated electron affinities of radicals (gas phase, 298.15 K, ±0.02 eV)

radical                 anion                    electron affinity (eV)
[C]#Cc1ccc2cc(Cl)oc2c1  [C-]#Cc1ccc2cc(Cl)oc2c1  3.283